Conformers, calculated (gas phase, atoms numbered as in the SMILES, hydrogens last, ±0.1 kcal/mol):

**OB(O)/C=C/C=C\C=C\C(F)(F)F**

conformer	shape	energy above the lowest (kcal/mol)
1	H14-O1-B2-O3 0°; O1-B2-O3-H15 180°; O1-B2-C4-C5 -2°; C4-C5-C6-C7 179°; C6-C7-C8-C9 -180°	0.00
2	H14-O1-B2-O3 -180°; O1-B2-O3-H15 0°; O1-B2-C4-C5 0°; C4-C5-C6-C7 179°; C6-C7-C8-C9 -179°	0.69
3	H14-O1-B2-O3 1°; O1-B2-O3-H15 0°; O1-B2-C4-C5 0°; C4-C5-C6-C7 179°; C6-C7-C8-C9 180°	2.24

**OB(O)\C=C/C=C/C=C/[C@@H]1CO1**

conformer	shape	energy above the lowest (kcal/mol)
1	H13-O1-B2-O3 0°; O1-B2-O3-H14 180°; O1-B2-C4-C5 -1°; C4-C5-C6-C7 180°; C6-C7-C8-C9 -180°	0.00
2	H13-O1-B2-O3 0°; O1-B2-O3-H14 180°; O1-B2-C4-C5 0°; C4-C5-C6-C7 180°; C6-C7-C8-C9 -180°	0.71
3	H13-O1-B2-O3 -173°; O1-B2-O3-H14 1°; O1-B2-C4-C5 37°; C4-C5-C6-C7 -178°; C6-C7-C8-C9 179°	1.35
4	H13-O1-B2-O3 0°; O1-B2-O3-H14 0°; O1-B2-C4-C5 178°; C4-C5-C6-C7 -179°; C6-C7-C8-C9 -180°	3.41
5	H13-O1-B2-O3 174°; O1-B2-O3-H14 177°; O1-B2-C4-C5 -43°; C4-C5-C6-C7 177°; C6-C7-C8-C9 -179°	3.57

**OB(O)/C=C/C=C/C=C/Cl**

conformer	shape	energy above the lowest (kcal/mol)
1	H11-O1-B2-O3 0°; O1-B2-O3-H12 -180°; O1-B2-C4-C5 2°; C4-C5-C6-C7 -179°; C6-C7-C8-C9 -180°	0.00
2	H11-O1-B2-O3 -179°; O1-B2-O3-H12 0°; O1-B2-C4-C5 2°; C4-C5-C6-C7 -180°; C6-C7-C8-C9 180°	0.57
3	H11-O1-B2-O3 -1°; O1-B2-O3-H12 0°; O1-B2-C4-C5 0°; C4-C5-C6-C7 -180°; C6-C7-C8-C9 -179°	2.44

**OB(O)/C=C/C=C/C=C\Cl**

conformer	shape	energy above the lowest (kcal/mol)
1	H11-O1-B2-O3 -180°; O1-B2-O3-H12 0°; O1-B2-C4-C5 -180°; C4-C5-C6-C7 -180°; C6-C7-C8-C9 -179°	0.00
2	H11-O1-B2-O3 0°; O1-B2-O3-H12 180°; O1-B2-C4-C5 178°; C4-C5-C6-C7 -180°; C6-C7-C8-C9 -180°	0.39
3	H11-O1-B2-O3 0°; O1-B2-O3-H12 0°; O1-B2-C4-C5 179°; C4-C5-C6-C7 179°; C6-C7-C8-C9 179°	2.39

**OB(O)/C=C/C=C\C=C/Cl**

conformer	shape	energy above the lowest (kcal/mol)
1	H11-O1-B2-O3 0°; O1-B2-O3-H12 -180°; O1-B2-C4-C5 1°; C4-C5-C6-C7 -180°; C6-C7-C8-C9 180°	0.00
2	H11-O1-B2-O3 0°; O1-B2-O3-H12 0°; O1-B2-C4-C5 0°; C4-C5-C6-C7 -180°; C6-C7-C8-C9 180°	2.47
3	H11-O1-B2-O3 0°; O1-B2-O3-H12 178°; O1-B2-C4-C5 173°; C4-C5-C6-C7 -41°; C6-C7-C8-C9 173°	3.72
4	H11-O1-B2-O3 0°; O1-B2-O3-H12 0°; O1-B2-C4-C5 -1°; C4-C5-C6-C7 39°; C6-C7-C8-C9 -173°	5.64
5	H11-O1-B2-O3 0°; O1-B2-O3-H12 0°; O1-B2-C4-C5 180°; C4-C5-C6-C7 -178°; C6-C7-C8-C9 56°	6.67